Calculated forces (±0.009 eV/Å), one bond to hydrogen stretched or pressed. Atoms in the order of the SMILES, hydrogens last

molecule,bond,relaxed length (Å),length (Å),"force on H, away from its neighbour (eV/Å)",energy above the relaxed shape (eV)
C=C[C@H](O/C=C/c1ccco1)C1CCC1,C14–H29,1.089,1.306,-3.895,0.521
CC(=O)C/C=C/CCCO,O10–H24,0.963,1.059,-3.427,0.186
O=C(O)[C@H](CC1CCC1)c1ccc(F)cc1,C7–H22,1.092,0.961,6.285,0.361
CCCC(=O)O/N=C\C(C)(C)C,C10–H22,1.091,0.959,6.386,0.368